Computed bonds broken and formed (gas phase, 298.15 K, bond dissociation enthalpies in kJ/mol, ±2 kJ/mol)

C=C(O)CBr + hydrogen chloride, Cl → C=C(O)Cl + bromomethane, CBr
Broken: C-C in C=C(O)CBr 421, Cl-H in hydrogen chloride, Cl 431
Formed: C-Cl in C=C(O)Cl 392, C-H in bromomethane, CBr 421
ΔH = 852 - 813 = 39 kJ/mol

COc1cc(S(C)(=O)=O)on1 + chloromethane, CCl → dimethyl ether, COC + CS(=O)(=O)c1cc(Cl)no1
Broken: O-C in COc1cc(S(C)(=O)=O)on1 456, C-Cl in chloromethane, CCl 350
Formed: O-C in dimethyl ether, COC 349, C-Cl in CS(=O)(=O)c1cc(Cl)no1 401
ΔH = 806 - 750 = 56 kJ/mol

ClCNc1cccc(C2CC2)c1 + hydrogen, [H][H] → cyclopropane, C1CC1 + ClCNc1ccccc1
Broken: C-C in ClCNc1cccc(C2CC2)c1 473, H-H in hydrogen, [H][H] 435
Formed: C-H in cyclopropane, C1CC1 455, C-H in ClCNc1ccccc1 471
ΔH = 908 - 926 = -18 kJ/mol